Geometry, computed (gas phase, Å, at the energy minimum):

**CC(C)c1cccc2ccc(CO)cc12, C14H16O**

31
CC(C)c1cccc2ccc(CO)cc12
C 0.93 -0.50 -2.82
C -0.99 0.15 -0.85
C -2.03 0.45 0.21
C 2.64 0.18 2.60
C 2.70 -0.48 -1.10
H 4.14 -0.44 0.46
H 0.13 0.41 1.64
C 0.38 -0.00 -0.48
C -1.34 -0.01 -2.17
O 1.54 0.44 3.46
H -0.70 -0.46 -4.19
C 0.83 0.16 0.86
H -1.48 -1.26 1.44
C 3.10 -0.32 0.19
H 1.68 -0.75 -3.57
C -0.38 -0.34 -3.16
H 1.88 0.56 4.35
H -1.61 1.18 0.90
H 3.43 -0.73 -1.87
H 3.36 1.01 2.64
H -3.11 1.94 -0.95
C 2.15 0.01 1.19
C -3.32 1.06 -0.35
H -3.08 -0.61 1.79
H -2.81 -1.57 0.33
H 3.16 -0.73 2.91
H -3.97 1.35 0.47
C -2.37 -0.82 0.99
C 1.34 -0.33 -1.48
H -2.37 0.11 -2.48
H -3.86 0.34 -0.97

Rotational constants (GHz): 0.805, 0.506, 0.326

**CC(C)c1cccc2ccc(Cl)cc12, C13H13Cl**

27
CC(C)c1cccc2ccc(Cl)cc12
H 1.75 3.54 0.47
C 0.23 -3.55 -0.16
C 0.84 2.97 0.63
H -3.46 0.72 1.20
H 1.87 1.14 0.34
H -3.21 -1.72 0.94
C -2.51 0.30 0.90
H 0.24 2.29 -1.96
H 0.01 3.55 0.21
C 0.96 1.61 -0.04
C -0.19 0.67 0.26
C -0.03 -0.74 0.10
C 1.31 -2.68 -0.41
C -1.13 -1.60 0.36
H -1.82 -3.65 0.41
H -1.56 2.22 0.78
C 1.12 1.79 -1.56
H 0.68 2.87 1.70
C -2.38 -1.06 0.75
Cl 2.83 -3.38 -0.88
H 1.99 2.40 -1.78
C -0.97 -3.00 0.21
H 1.22 0.83 -2.07
H 2.07 -0.71 -0.49
H 0.36 -4.61 -0.27
C 1.20 -1.33 -0.28
C -1.42 1.15 0.65

Rotational constants (GHz): 0.894, 0.456, 0.316

**CC(C)c1cccc2ccc(N)cc12, C13H15N**

29
CC(C)c1cccc2ccc(N)cc12
H -3.29 0.86 1.24
H 0.88 -3.58 1.10
H 0.76 1.79 -0.29
H -2.05 2.14 -2.06
H 4.28 1.96 0.18
H -3.76 0.29 -0.36
H -0.57 1.17 -2.11
C -1.60 1.19 -1.77
C -1.71 0.99 -0.25
H 3.02 -2.44 0.88
C 1.24 0.86 -0.03
H -1.59 -3.52 1.00
C 2.61 0.82 0.03
H 4.34 -0.43 0.40
H -2.75 -1.43 0.41
C -1.01 -2.63 0.79
H -2.14 0.39 -2.28
H -3.59 2.01 -0.06
C 2.52 -1.52 0.62
C 1.11 -1.50 0.57
H -1.21 1.83 0.24
C 3.26 -0.40 0.36
C -3.17 1.03 0.17
C -1.67 -1.43 0.45
C 0.45 -0.29 0.23
H 2.91 2.82 -0.17
C -0.99 -0.27 0.16
C 0.35 -2.67 0.84
N 3.39 1.94 -0.28

Rotational constants (GHz): 1.011, 0.585, 0.391

**CC(C)c1cccc2ccc(S)cc12, C13H14S**

28
CC(C)c1cccc2ccc(S)cc12
C -2.04 -2.48 -0.13
H -2.23 -2.41 -1.20
S -0.65 4.12 1.46
C 0.34 0.55 -0.25
C -1.39 -1.21 0.41
C -0.34 1.55 0.49
H -1.42 -3.36 0.05
H -0.37 -2.21 2.03
H -3.00 -2.64 0.37
H 0.23 -2.72 -1.17
C -0.14 -0.80 -0.34
H -2.12 -0.41 0.31
H -0.64 -0.50 2.34
C 1.78 -1.35 -1.74
H 2.31 -2.10 -2.31
H -1.70 3.40 1.87
C 2.02 2.23 -0.82
C 2.25 -0.07 -1.66
C -1.08 -1.39 1.90
H 2.94 2.49 -1.33
H -1.98 -1.64 2.46
C 0.15 2.83 0.56
H 3.17 0.22 -2.16
H -1.26 1.31 1.01
C 1.54 0.90 -0.91
C 0.58 -1.70 -1.08
C 1.35 3.18 -0.10
H 1.72 4.19 -0.04

Rotational constants (GHz): 0.899, 0.459, 0.318

**CCc1ccc2cccc(C(C)C)c2c1, C15H18**

33
CCc1ccc2cccc(C(C)C)c2c1
H -2.71 1.44 -2.10
C -3.76 -0.07 -0.37
H 1.51 -2.31 2.21
C 1.87 -1.02 0.55
H -3.83 -0.67 -1.28
C -1.68 1.18 -1.95
C 0.54 -0.70 0.40
C -1.31 0.42 -0.86
H -1.27 0.91 1.83
C -0.73 1.63 -2.89
C 2.38 0.19 -1.48
H 3.45 -1.53 3.59
C 0.07 0.08 -0.69
H 3.03 -2.60 1.39
C 3.08 -0.94 2.75
H -2.96 0.51 2.17
H 3.93 -0.43 2.29
H 1.33 1.65 -3.46
H -2.08 -1.05 0.47
H -2.57 1.88 1.14
C -2.28 0.87 1.40
C 0.59 1.32 -2.74
H -0.16 -1.06 1.14
C 1.02 0.53 -1.65
H 3.84 -0.82 -0.31
H -1.06 2.23 -3.73
C 2.35 -1.81 1.73
H -4.42 -0.51 0.38
H 2.41 -0.17 3.14
C -2.34 -0.03 0.16
H -4.14 0.93 -0.59
C 2.80 -0.57 -0.42
H 3.10 0.53 -2.22

Rotational constants (GHz): 0.879, 0.454, 0.320